# Bond lengths and angles (computed, gas phase, atoms numbered as in the SMILES, hydrogens last)

## OCBC(F)(F)F

{"bond": "O1-C2", "length_angstrom": 1.416}
{"bond": "C2-B3", "length_angstrom": 1.543}
{"bond": "B3-C4", "length_angstrom": 1.603}
{"bond": "C4-F5", "length_angstrom": 1.346}
{"bond": "C4-F6", "length_angstrom": 1.346}
{"bond": "C4-F7", "length_angstrom": 1.345}

{"angle": "O1-C2-B3", "value_degrees": 112.8}
{"angle": "C2-B3-C4", "value_degrees": 118.2}
{"angle": "B3-C4-F5", "value_degrees": 114.6}
{"angle": "B3-C4-F6", "value_degrees": 110.6}
{"angle": "B3-C4-F7", "value_degrees": 111.0}
{"angle": "F5-C4-F6", "value_degrees": 106.5}
{"angle": "F5-C4-F7", "value_degrees": 106.5}
{"angle": "F6-C4-F7", "value_degrees": 107.4}

## OCBC1CCC1

{"bond": "O1-C2", "length_angstrom": 1.425}
{"bond": "C2-B3", "length_angstrom": 1.560}
{"bond": "B3-C4", "length_angstrom": 1.547}
{"bond": "C4-C5", "length_angstrom": 1.550}
{"bond": "C5-C6", "length_angstrom": 1.542}
{"bond": "C6-C7", "length_angstrom": 1.541}
{"bond": "C7-C4", "length_angstrom": 1.585}

{"angle": "O1-C2-B3", "value_degrees": 118.6}
{"angle": "C2-B3-C4", "value_degrees": 124.1}
{"angle": "B3-C4-C5", "value_degrees": 117.7}
{"angle": "B3-C4-C7", "value_degrees": 102.1}
{"angle": "C5-C4-C7", "value_degrees": 87.4}
{"angle": "C4-C5-C6", "value_degrees": 89.6}
{"angle": "C5-C6-C7", "value_degrees": 89.2}
{"angle": "C6-C7-C4", "value_degrees": 88.3}

## OCBCBr

{"bond": "O1-C2", "length_angstrom": 1.427}
{"bond": "C2-B3", "length_angstrom": 1.565}
{"bond": "B3-C4", "length_angstrom": 1.554}
{"bond": "C4-Br5", "length_angstrom": 1.986}

{"angle": "O1-C2-B3", "value_degrees": 111.7}
{"angle": "C2-B3-C4", "value_degrees": 120.9}
{"angle": "B3-C4-Br5", "value_degrees": 87.2}

## OCBCC1CCC1

{"bond": "O1-C2", "length_angstrom": 1.426}
{"bond": "C2-B3", "length_angstrom": 1.560}
{"bond": "B3-C4", "length_angstrom": 1.557}
{"bond": "C4-C5", "length_angstrom": 1.534}
{"bond": "C5-C6", "length_angstrom": 1.548}
{"bond": "C6-C7", "length_angstrom": 1.544}
{"bond": "C7-C8", "length_angstrom": 1.544}
{"bond": "C8-C5", "length_angstrom": 1.546}

{"angle": "O1-C2-B3", "value_degrees": 113.3}
{"angle": "C2-B3-C4", "value_degrees": 123.6}
{"angle": "B3-C4-C5", "value_degrees": 106.8}
{"angle": "C4-C5-C6", "value_degrees": 119.1}
{"angle": "C4-C5-C8", "value_degrees": 118.8}
{"angle": "C6-C5-C8", "value_degrees": 87.9}
{"angle": "C5-C6-C7", "value_degrees": 88.2}
{"angle": "C6-C7-C8", "value_degrees": 88.1}
{"angle": "C7-C8-C5", "value_degrees": 88.3}

## OCCBCC1CCC1

{"bond": "O1-C2", "length_angstrom": 1.429}
{"bond": "C2-C3", "length_angstrom": 1.515}
{"bond": "C3-B4", "length_angstrom": 1.570}
{"bond": "B4-C5", "length_angstrom": 1.562}
{"bond": "C5-C6", "length_angstrom": 1.514}
{"bond": "C6-C7", "length_angstrom": 1.548}
{"bond": "C7-C8", "length_angstrom": 1.544}
{"bond": "C8-C9", "length_angstrom": 1.544}
{"bond": "C9-C6", "length_angstrom": 1.546}

{"angle": "O1-C2-C3", "value_degrees": 105.9}
{"angle": "C2-C3-B4", "value_degrees": 109.8}
{"angle": "C3-B4-C5", "value_degrees": 125.5}
{"angle": "B4-C5-C6", "value_degrees": 118.1}
{"angle": "C5-C6-C7", "value_degrees": 118.9}
{"angle": "C5-C6-C9", "value_degrees": 119.6}
{"angle": "C7-C6-C9", "value_degrees": 87.8}
{"angle": "C6-C7-C8", "value_degrees": 88.3}
{"angle": "C7-C8-C9", "value_degrees": 88.0}
{"angle": "C8-C9-C6", "value_degrees": 88.4}